**Acidities, computed (gas phase, 298.15 K, ±0.02 eV)**

C#CC(CCNC(C)=O)CNC(C)=O:

ion formed: atom; deprotonation enthalpy (eV)
C#CC(CCNC(C)=O)C[N-]C(C)=O: N; 14.873
C#CC(CC[N-]C(C)=O)CNC(C)=O: N; 15.047
C#CC(CCNC(C)=O)CNC([CH2-])=O: C; 15.596
[C-]#CC(CCNC(C)=O)CNC(C)=O: C; 15.693
C#CC(CCNC([CH2-])=O)CNC(C)=O: C; 15.782

C#CC(CCS)CSC:

C#CC(CC[S-])CSC: S; 14.940
[C-]#CC(CCS)CSC: C; 15.943